Relaxed molecules, calculated positions (bohr). Atoms in the order of the SMILES, hydrogens last

atom,x (bohr),y (bohr),z (bohr)
C1,2.927,-7.223,-0.705
C2,3.345,-5.637,-2.285
C3,3.783,-3.697,-4.192
C4,1.582,-1.826,-4.359
C5,1.302,-0.306,-1.995
C6,-0.547,-0.694,-0.320
C7,-0.899,0.590,2.105
C8,0.830,2.337,3.085
C9,0.415,3.515,5.380
C10,-1.756,2.989,6.797
N11,-2.104,4.092,9.164
C12,-3.485,1.244,5.845
C13,-3.051,0.072,3.540
O14,2.202,-0.268,-6.471
C15,0.318,1.141,-7.489
C16,-2.087,1.305,-6.757
H17,2.585,-8.618,0.695
H18,5.509,-2.656,-3.763
H19,4.030,-4.571,-6.042
H20,-0.159,-2.865,-4.756
H21,2.769,1.090,-1.677
H22,-1.961,-2.114,-0.766
H23,2.534,2.778,2.047
H24,1.790,4.845,6.104
H25,-1.223,5.761,9.392
H26,-3.915,4.176,9.738
H27,-5.168,0.797,6.921
H28,-4.416,-1.279,2.834
H29,1.022,2.181,-9.099
H30,-3.332,2.505,-7.836
H31,-2.842,0.340,-5.134

Bonds of each atom but hydrogen, with their lengths:
C1: C2 2.277, H17 2.006
C2: C1 2.277, C3 2.755
C3: C2 2.755, C4 2.894, H18 2.061, H19 2.061
C4: C3 2.894, C5 2.824, O14 2.697, H20 2.066
C5: C4 2.824, C6 2.525, H21 2.050
C6: C5 2.525, C7 2.766, H22 2.053
C7: C6 2.766, C8 2.646, C13 2.638
C8: C7 2.646, C9 2.613, H23 2.043
C9: C8 2.613, C10 2.645, H24 2.045
C10: C9 2.645, N11 2.634, C12 2.635
N11: C10 2.634, H25 1.901, H26 1.902
C12: C10 2.635, C13 2.622, H27 2.047
C13: C7 2.638, C12 2.622, H28 2.046
O14: C4 2.697, C15 2.563
C15: O14 2.563, C16 2.519, H29 2.042
C16: C15 2.519, H30 2.038, H31 2.034

Double bonds: C5=C6, C15=C16
Triple bond: C1#C2
Aromatic bonds: C7:C8, C7:C13, C8:C9, C9:C10, C10:C12, C12:C13

SMILES: C#CC[C@@H](/C=C/c1ccc(N)cc1)OC=C


atom,x (bohr),y (bohr),z (bohr)
C1,-2.131,6.890,4.897
O2,-1.914,4.396,5.831
C3,-1.898,2.506,4.093
C4,-2.085,2.872,1.496
C5,-2.069,0.784,-0.110
C6,-1.872,-1.657,0.829
C7,-1.790,-3.911,-0.921
C8,0.886,-4.423,-1.736
S9,2.727,-6.581,-0.557
O10,1.551,-2.774,-3.537
C11,4.067,-2.874,-4.438
C12,4.299,-0.815,-6.396
F13,2.696,-1.146,-8.310
F14,3.867,1.467,-5.425
F15,6.642,-0.829,-7.335
C16,-1.672,-1.991,3.441
C17,-1.689,0.059,5.061
H18,-2.126,8.114,6.540
H19,-0.540,7.371,3.675
H20,-3.895,7.144,3.858
H21,-2.247,4.741,0.699
H22,-2.208,1.083,-2.129
H23,-2.509,-5.584,0.025
H24,-2.920,-3.544,-2.604
H25,5.411,-2.535,-2.919
H26,4.467,-4.693,-5.309
H27,-1.498,-3.880,4.203
H28,-1.545,-0.185,7.082

Bonds of each atom but hydrogen, with their lengths:
C1: O2 2.672, H18 2.049, H19 2.063, H20 2.063
O2: C1 2.672, C3 2.568
C3: O2 2.568, C4 2.629, C17 2.640
C4: C3 2.629, C5 2.634, H21 2.038
C5: C4 2.634, C6 2.623, H22 2.046
C6: C5 2.623, C7 2.855, C16 2.641
C7: C6 2.855, C8 2.844, H23 2.052, H24 2.060
C8: C7 2.844, S9 3.072, O10 2.531
S9: C8 3.072
O10: C8 2.531, C11 2.674
C11: O10 2.674, C12 2.851, H25 2.056, H26 2.056
C12: C11 2.851, F13 2.518, F14 2.517, F15 2.524
F13: C12 2.518
F14: C12 2.517
F15: C12 2.524
C16: C6 2.641, C17 2.613, H27 2.044
C17: C3 2.640, C16 2.613, H28 2.041

Double bond: C8=S9
Aromatic bonds: C3:C4, C3:C17, C4:C5, C5:C6, C6:C16, C16:C17

SMILES: COc1ccc(CC(=S)OCC(F)(F)F)cc1


atom,x (bohr),y (bohr),z (bohr)
O1,-0.770,-5.487,-2.693
C2,-2.764,-4.684,-1.950
O3,-4.706,-6.197,-1.314
C4,-3.438,-1.945,-1.588
C5,-1.387,-0.144,-2.449
C6,-0.685,-0.490,-5.209
O7,-2.048,-1.101,-6.904
O8,1.784,0.072,-5.534
C9,2.903,0.795,-3.167
C10,1.168,-0.260,-1.106
C11,1.303,1.112,1.378
C12,1.944,-0.198,3.570
C13,2.057,1.030,5.894
C14,1.532,3.595,6.051
C15,0.893,4.926,3.875
C16,0.778,3.694,1.559
H17,-4.145,-7.908,-1.609
H18,-3.877,-1.654,0.405
H19,-5.174,-1.598,-2.640
H20,-2.130,1.782,-2.300
H21,4.798,0.011,-3.108
H22,3.014,2.853,-3.095
H23,1.653,-2.237,-0.813
H24,2.358,-2.198,3.454
H25,2.557,-0.020,7.572
H26,1.620,4.555,7.851
H27,0.481,6.925,3.980
H28,0.276,4.760,-0.114

Bonds of each atom but hydrogen, with their lengths:
O1: C2 2.274
C2: O1 2.274, O3 2.543, C4 2.844
O3: C2 2.543, H17 1.825
C4: C2 2.844, C5 2.862, H18 2.061, H19 2.059
C5: C4 2.862, C6 2.869, C10 2.889, H20 2.070
C6: C5 2.869, O7 2.259, O8 2.553
O7: C6 2.259
O8: C6 2.553, C9 2.716
C9: O8 2.716, C10 2.893, H21 2.052, H22 2.062
C10: C5 2.889, C9 2.893, C11 2.841, H23 2.057
C11: C10 2.841, C12 2.633, C16 2.641
C12: C11 2.633, C13 2.631, H24 2.046
C13: C12 2.631, C14 2.623, H25 2.042
C14: C13 2.623, C15 2.630, H26 2.042
C15: C14 2.630, C16 2.626, H27 2.044
C16: C11 2.641, C15 2.626, H28 2.046

Double bonds: O1=C2, C6=O7
Aromatic bonds: C11:C12, C11:C16, C12:C13, C13:C14, C14:C15, C15:C16

SMILES: O=C(O)C[C@@H]1C(=O)OC[C@H]1c1ccccc1